## Binding of pairs of molecules (computed, isolated molecules, best geometry found, against the relaxed molecules far apart, from a machine-learned potential, ±0.4 kJ/mol)

| pair | energy gained on contact (kJ/mol) |
| --- | --- |
| NC(N)=[NH2+] with S | 40 |